Calculated electron affinities of radicals (gas phase, 298.15 K, machine-learned potential, ±0.5 kcal/mol):

| radical | anion | electron affinity (kcal/mol) |
| --- | --- | --- |
| N#C[C]1NCCC1N | N#C[C-]1NCCC1N | 23.3 |
| N#CC1[N]CCC1N | N#CC1[N-]CCC1N | 37.5 |
| N#CC1NCCC1[NH] | N#CC1NCCC1[NH-] | 33.8 |
| [NH]CNc1ccccc1 | [NH-]CNc1ccccc1 | 32.3 |
| NC[N]c1ccccc1 | NC[N-]c1ccccc1 | 40.7 |
| [NH]C1CCCC1Cl | [NH-]C1CCCC1Cl | 28.1 |
| [NH]Nc1cn[nH]c1 | [NH-]Nc1cn[nH]c1 | 8.3 |
| N[N]c1cn[nH]c1 | N[N-]c1cn[nH]c1 | 16.8 |
| NNC1=C[N]N=C1 | NNc1cn[n-]c1 | 55.1 |
| NC1CCCC1CC[O] | NC1CCCC1CC[O-] | 50.2 |